Deprotonation enthalpies, calculated (gas phase, 298.15 K, ±0.02 eV):

CC(=O)c1cc(F)no1

ion formed	atom	deprotonation enthalpy (eV)
[CH2-]C(=O)c1cc(F)no1	C	15.137

ON=CC1CC(F)CN1

ion formed	atom	deprotonation enthalpy (eV)
[O-]N=CC1CC(F)CN1	O	15.391